**Reaction enthalpies from bond strengths, computed (gas phase, 298.15 K, bond dissociation enthalpies in kJ/mol, ±2 kJ/mol)**

COC(C)(CF)OC + hydrogen bromide (Br) → COC(Br)(CF)OC + methane (C); broken C-C in COC(C)(CF)OC 369.0, Br-H in hydrogen bromide (Br) 364.7; formed C-Br in COC(Br)(CF)OC 293.3, C-H in methane (C) 438.0; ΔH 733.7 - 731.3 = 2.4 kJ/mol

COC(C)(CN)OC + hydrogen sulfide (S) → methanethiol (CS) + COC(CN)OC; broken C-C in COC(C)(CN)OC 369.0, S-H in hydrogen sulfide (S) 380.5; formed C-S in methanethiol (CS) 311.1, C-H in COC(CN)OC 401.6; ΔH 749.5 - 712.7 = 36.8 kJ/mol

COC(C)(Cl)OC + bromine (BrBr) → COC(Cl)(CBr)OC + hydrogen bromide (Br); broken C-H in COC(C)(Cl)OC 432.1, Br-Br in bromine (BrBr) 192.5; formed C-Br in COC(Cl)(CBr)OC 294.4, H-Br in hydrogen bromide (Br) 364.7; ΔH 624.6 - 659.1 = -34.5 kJ/mol

COC(C)(N)OC + bromine (BrBr) → NBr + COC(C)(Br)OC; broken N-C in COC(C)(N)OC 376.8, Br-Br in bromine (BrBr) 192.5; formed N-Br in NBr 217.8, C-Br in COC(C)(Br)OC 299.0; ΔH 569.3 - 516.8 = 52.5 kJ/mol

COC(C)(OC)B(O)O + hydrogen chloride (Cl) → COC(C)(OCCl)B(O)O + hydrogen ([H][H]); broken C-H in COC(C)(OC)B(O)O 403.4, Cl-H in hydrogen chloride (Cl) 431.1; formed C-Cl in COC(C)(OCCl)B(O)O 345.7, H-H in hydrogen ([H][H]) 435.4; ΔH 834.5 - 781.1 = 53.4 kJ/mol

COC(C)(OC)C(=O)O + hydrogen chloride (Cl) → COC(C)(Cl)C(=O)O + methanol (CO); broken C-O in COC(C)(OC)C(=O)O 328.3, Cl-H in hydrogen chloride (Cl) 431.1; formed C-Cl in COC(C)(Cl)C(=O)O 297.1, O-H in methanol (CO) 438.1; ΔH 759.4 - 735.2 = 24.2 kJ/mol

COC(C)(OC)C(C)=O + hydrogen chloride (Cl) → COC(C)(Cl)OC + acetaldehyde (CC=O); broken C-C in COC(C)(OC)C(C)=O 324.8, Cl-H in hydrogen chloride (Cl) 431.1; formed C-Cl in COC(C)(Cl)OC 358.2, C-H in acetaldehyde (CC=O) 372.9; ΔH 755.9 - 731.1 = 24.8 kJ/mol

COC(C)(OC)C(C)C + hydrogen chloride (Cl) → COC(C)(OC)C(C)(C)Cl + hydrogen ([H][H]); broken C-H in COC(C)(OC)C(C)C 404.0, Cl-H in hydrogen chloride (Cl) 431.1; formed C-Cl in COC(C)(OC)C(C)(C)Cl 332.6, H-H in hydrogen ([H][H]) 435.4; ΔH 835.1 - 768.0 = 67.1 kJ/mol